Proton affinities, computed (gas phase, 298.15 K, from a machine-learned potential, ±2 kJ/mol)

**CC(CCO)CC(=O)O**

{"ion_formed": "CC(CCO)CC(O)=[OH+]", "atom": "O", "proton_affinity_kj_per_mol": 890.9}

**CC(CCO)CC(C)(C)C**

{"ion_formed": "CC(CC[OH2+])CC(C)(C)C", "atom": "O", "proton_affinity_kj_per_mol": 811.5}

**CC(CCO)CC(F)(F)F**

{"ion_formed": "CC(CC[OH2+])CC(F)(F)F", "atom": "O", "proton_affinity_kj_per_mol": 800.7}

**CC(CCO)CC(N)=O**

{"ion_formed": "CC(CCO)CC(N)=[OH+]", "atom": "O", "proton_affinity_kj_per_mol": 941.6}

**CC(CCO)CCO**

{"ion_formed": "CC(CCO)CC[OH2+]", "atom": "O", "proton_affinity_kj_per_mol": 893.0}

**CC(CCO)CN(C)C**

{"ion_formed": "CC(CCO)C[NH+](C)C", "atom": "N", "proton_affinity_kj_per_mol": 998.9}

**CC(CCO)CS(C)(=O)=O**

{"ion_formed": "CC(CC[OH2+])CS(C)(=O)=O", "atom": "O", "proton_affinity_kj_per_mol": 884.1}
{"ion_formed": "CC(CCO)CS(C)(=O)=[OH+]", "atom": "O", "proton_affinity_kj_per_mol": 883.1}

**CC(CCO)C[N+](=O)[O-]**

{"ion_formed": "CC(CC[OH2+])C[N+](=O)[O-]", "atom": "O", "proton_affinity_kj_per_mol": 835.6}